## Deprotonation enthalpies (computed, isolated molecules, 298.15 K, machine-learned potential, ±2 kJ/mol)

### CC(=O)c1cc(CN)no1

ion formed	atom	deprotonation enthalpy (kJ/mol)
[CH2-]C(=O)c1cc(CN)no1	C	1478
CC(=O)c1cc(C[NH-])no1	N	1597

### CC(=O)c1cc(CO)no1

ion formed	atom	deprotonation enthalpy (kJ/mol)
[CH2-]C(=O)c1cc(CO)no1	C	1467
CC(=O)c1cc(C[O-])no1	O	1512

### CC(=O)c1cc(Cl)on1

ion formed	atom	deprotonation enthalpy (kJ/mol)
[CH2-]C(=O)c1cc(Cl)on1	C	1482